## Computed bond dissociation enthalpies (gas phase, 298.15 K, some bonds left out, from a machine-learned potential, ±0.4 kcal/mol)

### NC(O)S

bond,radicals formed,bond dissociation enthalpy (kcal/mol)
C-N,[NH2] + O[CH]S,84.9
C-O,N[CH]S + [OH],90.3
C-S,N[CH]O + [SH],71.4
N-H,[NH]C(O)S + [H],100.4
C-H,N[C](O)S + [H],91.2
S-H,NC(O)[S] + [H],88.3

### O=CC(O)S

bond,radicals formed,bond dissociation enthalpy (kcal/mol)
C-C,[CH]=O + O[CH]S,77.6
C-O,O=C[CH]S + [OH],77.8
C-S,O=C[CH]O + [SH],55.4
C-H,O=[C]C(O)S + [H],92.8
C-H,O=C[C](O)S + [H],77.4
O-H,[O]C(S)C=O + [H],106.9
S-H,O=CC(O)[S] + [H],88.0

### OC(F)S

bond,radicals formed,bond dissociation enthalpy (kcal/mol)
C-O,[OH] + F[CH]S,99.6
C-F,O[CH]S + [F],112.2
C-S,O[CH]F + [SH],74.0
O-H,[O]C(F)S + [H],102.9
C-H,O[C](F)S + [H],97.2
S-H,OC(F)[S] + [H],89.7

### OC(O)S

bond,radicals formed,bond dissociation enthalpy (kcal/mol)
C-O,[OH] + O[CH]S,94.5
C-S,O[CH]O + [SH],74.1
C-H,O[C](O)S + [H],93.4
S-H,OC(O)[S] + [H],88.9

### OC(S)Br

bond,radicals formed,bond dissociation enthalpy (kcal/mol)
C-O,[OH] + S[CH]Br,91.1
C-S,O[CH]Br + [SH],70.7
C-Br,O[CH]S + [Br],63.4
O-H,[O]C(S)Br + [H],103.5
C-H,O[C](S)Br + [H],95.1
S-H,OC([S])Br + [H],85.8

### OC(S)C(F)(F)F

bond,radicals formed,bond dissociation enthalpy (kcal/mol)
C-O,[OH] + FC(F)(F)[CH]S,88.0
C-S,O[CH]C(F)(F)F + [SH],69.9
C-C,O[CH]S + F[C](F)F,89.4
C-F,OC(S)[C](F)F + [F],125.3
O-H,[O]C(S)C(F)(F)F + [H],105.0
C-H,O[C](S)C(F)(F)F + [H],93.8
S-H,OC([S])C(F)(F)F + [H],88.9

### OC(S)C(F)F

bond,radicals formed,bond dissociation enthalpy (kcal/mol)
C-O,[OH] + FC(F)[CH]S,88.9
C-S,O[CH]C(F)F + [SH],71.4
C-C,O[CH]S + F[CH]F,86.6
C-F,OC(S)[CH]F + [F],120.0
O-H,[O]C(S)C(F)F + [H],105.4
C-H,O[C](S)C(F)F + [H],93.0
S-H,OC([S])C(F)F + [H],88.9
C-H,OC(S)[C](F)F + [H],101.6

### OC(S)C1CC1

bond,radicals formed,bond dissociation enthalpy (kcal/mol)
C-O,[OH] + S[CH]C1CC1,90.4
C-S,O[CH]C1CC1 + [SH],71.7
C-C,O[CH]S + [CH]1CC1,93.7
O-H,[O]C(S)C1CC1 + [H],103.4
C-H,O[C](S)C1CC1 + [H],90.8
S-H,OC([S])C1CC1 + [H],88.3
C-H,OC(S)[C]1CC1 + [H],107.1
C-H,OC(S)C1[CH]C1 + [H],109.2